Calculated bond lengths and angles (gas phase, atoms numbered as in the SMILES, hydrogens last):

**N#C[C@](N)(CBr)c1ccc(Cl)cc1**

bond: length (Å)
- N1#C2: 1.157
- C2-C3: 1.484
- C3-N4: 1.453
- C3-C5: 1.531
- C5-Br6: 1.941
- C3-C7: 1.526
- C7:C8: 1.394
- C8:C9: 1.389
- C9:C10: 1.388
- C10-Cl11: 1.729
- C10:C12: 1.388
- C12:C13: 1.390
- C13:C7: 1.393
- N4-H14: 1.012
- N4-H15: 1.013
- C5-H16: 1.085
- C5-H17: 1.085
- C8-H18: 1.080
- C9-H19: 1.080
- C12-H20: 1.080
- C13-H21: 1.082

angle: value (degrees)
- N1-C2-C3: 178.4
- C2-C3-N4: 112.1
- C2-C3-C5: 109.1
- C2-C3-C7: 109.6
- N4-C3-C5: 109.0
- N4-C3-C7: 110.3
- C5-C3-C7: 106.5
- C3-C5-Br6: 112.7
- C3-C7-C8: 119.3
- C3-C7-C13: 121.2
- C8-C7-C13: 119.4
- C7-C8-C9: 120.4
- C8-C9-C10: 119.3
- C9-C10-Cl11: 119.5

**N#C[C@](N)(CBr)c1ccco1**

bond: length (Å)
- N1#C2: 1.157
- C2-C3: 1.487
- C3-N4: 1.451
- C3-C5: 1.530
- C5-Br6: 1.939
- C3-C7: 1.501
- C7:C8: 1.355
- C8:C9: 1.433
- C9:C10: 1.354
- C10:O11: 1.361
- O11:C7: 1.359
- N4-H12: 1.013
- N4-H13: 1.012
- C5-H14: 1.084
- C5-H15: 1.085
- C8-H16: 1.074
- C9-H17: 1.075
- C10-H18: 1.074

angle: value (degrees)
- N1-C2-C3: 177.3
- C2-C3-N4: 112.7
- C2-C3-C5: 109.8
- C2-C3-C7: 109.0
- N4-C3-C5: 109.4
- N4-C3-C7: 108.2
- C5-C3-C7: 107.5
- C3-C5-Br6: 112.3
- C3-C7-C8: 132.4
- C3-C7-O11: 116.6
- C8-C7-O11: 110.9
- C7-C8-C9: 105.7
- C8-C9-C10: 106.2
- C9-C10-O11: 110.6